Vibrations (calculated, gas phase, harmonic)

CC(C)c1nsnc1CN1CO[C@@H]2NCO[C@@]21C(F)(F)F, C11H15F3N4O2S

Harmonic vibrations (cm^-1): 19, 31, 39, 58, 61, 74, 116, 132, 148, 172, 197, 206, 224, 231, 253, 263, 276, 305, 322, 372, 377, 398, 413, 487, 521, 539, 556, 567, 589, 604, 625, 675, 697, 726, 750, 772, 788, 812, 850, 858, 888, 910, 937, 940, 967, 980, 980, 1021, 1040, 1060, 1085, 1110, 1118, 1134, 1137, 1148, 1156, 1180, 1185, 1215, 1219, 1222, 1225, 1244, 1271, 1284, 1327, 1340, 1347, 1376, 1381, 1398, 1399, 1404, 1413, 1420, 1433, 1463, 1479, 1495, 1495, 1499, 1509, 1519, 1536, 1541, 1563, 2952, 3029, 3036, 3041, 3056, 3064, 3104, 3117, 3117, 3118, 3123, 3129, 3136, 3151, 3554
Zero-point energy: 174.2 kcal/mol
Entropy at 298.15 K (vibrations below 60 cm^-1 counted as 60): 598.4 J/(mol K)
Rotational constants (GHz): 0.494, 0.212, 0.175

C#CC[C@@H](CC=O)C[Si](C)(C)C, C10H18OSi

Harmonic vibrations (cm^-1): 38, 49, 53, 94, 111, 127, 141, 156, 164, 171, 177, 192, 202, 221, 232, 262, 296, 347, 371, 408, 572, 609, 638, 652, 668, 672, 677, 701, 704, 735, 745, 773, 813, 842, 862, 871, 879, 908, 938, 977, 1028, 1094, 1126, 1163, 1215, 1224, 1273, 1288, 1292, 1299, 1328, 1341, 1380, 1402, 1421, 1448, 1453, 1456, 1458, 1460, 1469, 1472, 1476, 1494, 1777, 2170, 2922, 3002, 3016, 3024, 3025, 3028, 3040, 3050, 3058, 3064, 3104, 3106, 3106, 3107, 3108, 3110, 3120, 3461
Zero-point energy: 158.0 kcal/mol
Entropy at 298.15 K (vibrations below 60 cm^-1 counted as 60): 541.5 J/(mol K)
Rotational constants (GHz): 1.114, 0.481, 0.407

C=C(C)[C@@H](CCl)c1ccccc1, C11H13Cl

Harmonic vibrations (cm^-1): 40, 54, 66, 119, 155, 176, 192, 246, 308, 335, 411, 417, 445, 506, 554, 606, 627, 710, 716, 764, 776, 799, 859, 900, 914, 931, 971, 988, 991, 1006, 1017, 1020, 1050, 1070, 1096, 1103, 1172, 1187, 1200, 1219, 1246, 1300, 1305, 1344, 1368, 1378, 1415, 1455, 1487, 1489, 1490, 1503, 1532, 1634, 1652, 1701, 3029, 3031, 3088, 3094, 3130, 3150, 3154, 3170, 3175, 3186, 3196, 3207, 3235
Zero-point energy: 131.3 kcal/mol
Entropy at 298.15 K (vibrations below 60 cm^-1 counted as 60): 453.6 J/(mol K)
Rotational constants (GHz): 0.912, 0.700, 0.488

CSCC(=O)CC(C)C, C7H14OS

Harmonic vibrations (cm^-1): 33, 47, 80, 118, 150, 164, 191, 228, 259, 278, 322, 348, 413, 433, 546, 596, 711, 758, 826, 850, 898, 910, 934, 980, 982, 985, 1009, 1094, 1122, 1169, 1206, 1219, 1239, 1267, 1331, 1363, 1372, 1406, 1410, 1422, 1452, 1457, 1472, 1489, 1494, 1501, 1512, 1518, 1759, 3009, 3025, 3029, 3049, 3050, 3066, 3066, 3097, 3104, 3110, 3119, 3136, 3144, 3153
Zero-point energy: 125.1 kcal/mol
Entropy at 298.15 K (vibrations below 60 cm^-1 counted as 60): 446.6 J/(mol K)
Rotational constants (GHz): 2.321, 0.721, 0.704